Geometry, computed (gas phase, Å, at the energy minimum)

27
C10H15NO
H 1.196 0.061 -1.359
C 0.093 -1.443 0.668
H 1.229 1.819 -1.458
H -0.818 2.567 1.526
H 2.115 0.291 0.981
H -1.491 -0.175 -0.048
O -0.836 -0.332 3.073
C 0.616 0.964 -1.173
C -0.599 2.367 0.476
C -1.300 0.072 2.034
C 1.464 1.146 1.164
C -0.638 -2.304 -1.599
C -0.670 -0.154 0.674
H 1.218 1.166 2.225
N 1.010 -2.213 -3.637
C 0.115 -2.363 -0.297
C 0.277 -2.254 -2.744
H 2.026 2.050 0.927
C 0.212 1.084 0.293
H -1.289 -1.434 -1.653
H -0.032 3.216 0.094
H -2.228 0.668 2.037
H 0.674 -1.635 1.561
H 0.724 -3.247 -0.156
H -1.263 -3.190 -1.714
H -1.544 2.323 -0.070
H -0.261 0.952 -1.825
SMILES: CC(C)(C)[C@H](C=O)/C=C\CC#N

27
C11H11FO3S
C -1.677 2.604 1.489
C -1.532 0.670 0.050
C -2.158 1.389 -0.971
H -1.514 3.096 2.436
H 3.655 -1.320 -2.249
H 2.178 -0.629 -1.523
H -2.354 0.908 -1.918
H 3.026 -1.494 1.636
O 1.838 -3.365 -1.166
C 1.125 -0.900 0.846
H -0.835 0.731 2.079
S 2.912 -2.632 -0.452
H 1.821 -2.815 1.605
H -1.793 -2.237 -1.168
C -2.272 3.295 0.448
C -2.522 2.715 -0.782
H 3.759 -0.412 -0.712
O 1.369 0.271 1.089
F -2.628 4.573 0.643
H -0.060 -2.484 0.009
C 3.148 -1.077 -1.319
C 2.202 -1.940 1.080
O -2.111 -1.356 -0.944
C -0.101 -1.430 0.259
C -1.302 1.285 1.281
C -1.181 -0.737 -0.181
H -2.994 3.292 -1.563
SMILES: C[S@](=O)CC(=O)/C=C(/O)c1ccc(F)cc1